Reaction enthalpies from bond strengths, computed (gas phase, 298.15 K, bond dissociation enthalpies in kJ/mol, machine-learned potential, ±2 kJ/mol):

FC(F)(F)c1cnoc1 + chlorine (ClCl) -> FC(F)(F)c1cnoc1Cl + hydrogen chloride (Cl); broken C-H in FC(F)(F)c1cnoc1 502, Cl-Cl in chlorine (ClCl) 242; formed C-Cl in FC(F)(F)c1cnoc1Cl 417, H-Cl in hydrogen chloride (Cl) 431; ΔH 744 - 848 = -104 kJ/mol

N#CC1C=CC=C1 + hydrogen chloride (Cl) -> N#CC1(Cl)C=CC=C1 + hydrogen ([H][H]); broken C-H in N#CC1C=CC=C1 321, Cl-H in hydrogen chloride (Cl) 431; formed C-Cl in N#CC1(Cl)C=CC=C1 226, H-H in hydrogen ([H][H]) 435; ΔH 752 - 661 = 91 kJ/mol